Calculated bond dissociation enthalpy by substituent (isolated molecules, 298.15 K, machine-learned potential, ±1.9 kJ/mol)

| substituent | molecule | product | bond dissociation enthalpy (kJ/mol) |
| --- | --- | --- | --- |
| dimethylamino | CN(C)c1nccc(N)n1 | CN(C)c1n[c]cc(N)n1 + [H] | 445.0 |
| vinyl | C=Cc1nccc(N)n1 | C=Cc1n[c]cc(N)n1 + [H] | 446.8 |
| ethyl | CCc1nccc(N)n1 | CCc1n[c]cc(N)n1 + [H] | 447.0 |
| methyl | Cc1nccc(N)n1 | Cc1n[c]cc(N)n1 + [H] | 447.0 |
| aminomethyl | NCc1nccc(N)n1 | NCc1n[c]cc(N)n1 + [H] | 447.9 |
| amino | Nc1ccnc(N)n1 | Nc1c[c]nc(N)n1 + [H] | 447.9 |
| methylthio | CSc1nccc(N)n1 | CSc1n[c]cc(N)n1 + [H] | 448.8 |
| H | Nc1ccncn1 | Nc1c[c]ncn1 + [H] | 448.9 |
| methoxycarbonyl | COC(=O)c1nccc(N)n1 | COC(=O)c1n[c]cc(N)n1 + [H] | 449.6 |
| mercapto | Nc1ccnc(S)n1 | Nc1c[c]nc(S)n1 + [H] | 450.3 |
| carbamoyl | NC(=O)c1nccc(N)n1 | NC(=O)c1n[c]cc(N)n1 + [H] | 451.5 |
| hydroxy | Nc1ccnc(O)n1 | Nc1c[c]nc(O)n1 + [H] | 452.4 |
| nitro | Nc1ccnc([N+](=O)[O-])n1 | Nc1c[c]nc([N+](=O)[O-])n1 + [H] | 455.7 |